**Conformers, computed (isolated molecules, atoms numbered as in the SMILES, hydrogens last, ±0.1 kcal/mol)**

CC(=O)Nc1nc2ccc(/C=N/O)cc2cc1C(C)C

conformer: shape | ΔE (kcal/mol)
1: C1-C2-N4-C5 3°; C2-N4-C5-N6 3°; C9-C10-C11-N12 -1°; C11-N12-O13-H28 180°; C16-C17-C18-C19 102° | 0.00
2: C1-C2-N4-C5 5°; C2-N4-C5-N6 9°; C9-C10-C11-N12 0°; C11-N12-O13-H28 180°; C16-C17-C18-C19 -22° | 0.04
3: C1-C2-N4-C5 164°; C2-N4-C5-N6 -121°; C9-C10-C11-N12 -1°; C11-N12-O13-H28 180°; C16-C17-C18-C19 62° | 0.29
4: C1-C2-N4-C5 -3°; C2-N4-C5-N6 -4°; C9-C10-C11-N12 -178°; C11-N12-O13-H28 -180°; C16-C17-C18-C19 21° | 0.75
5: C1-C2-N4-C5 -165°; C2-N4-C5-N6 121°; C9-C10-C11-N12 180°; C11-N12-O13-H28 -180°; C16-C17-C18-C19 61° | 1.26

CC(=O)Nc1nc2ccnc(CN)c2[nH]1

1: C1-C2-N4-C5 178°; C2-N4-C5-N6 179°; N10-C11-C12-N13 -150°; C11-C12-N13-H24 -170°; hydrogen bond N15-H···O3 2.13 Å | 0.00
2: C1-C2-N4-C5 -177°; C2-N4-C5-N6 179°; N10-C11-C12-N13 -29°; C11-C12-N13-H24 47°; hydrogen bond N15-H···O3 2.03 Å | 2.20
3: C1-C2-N4-C5 180°; C2-N4-C5-N6 -179°; N10-C11-C12-N13 -16°; C11-C12-N13-H24 50°; hydrogen bond N15-H···O3 2.02 Å | 2.24
4: C1-C2-N4-C5 180°; C2-N4-C5-N6 -179°; N10-C11-C12-N13 106°; C11-C12-N13-H24 63°; hydrogen bond N15-H···O3 2.02 Å | 5.03

CC(=O)Nc1nc[nH]c1B(O)O

1: C1-C2-N4-C5 -175°; C2-N4-C5-N6 167°; N8-C9-B10-O11 -177°; C9-B10-O11-H19 5°; C9-B10-O12-H20 -179°; hydrogen bond O11-H···O3 1.66 Å | 0.00
2: C1-C2-N4-C5 20°; C2-N4-C5-N6 66°; N8-C9-B10-O11 -179°; C9-B10-O11-H19 0°; C9-B10-O12-H20 -180° | 6.68
3: C1-C2-N4-C5 -1°; C2-N4-C5-N6 8°; N8-C9-B10-O11 179°; C9-B10-O11-H19 179°; C9-B10-O12-H20 180°; hydrogen bond N4-H···O11 2.24 Å | 9.28
4: C1-C2-N4-C5 8°; C2-N4-C5-N6 113°; N8-C9-B10-O11 180°; C9-B10-O11-H19 -176°; C9-B10-O12-H20 -180° | 12.38

CC(=O)Nc1nc[nH]c1Br

1: C1-C2-N4-C5 -173°; C2-N4-C5-N6 127° | 0.00
2: C1-C2-N4-C5 172°; C2-N4-C5-N6 -128° | 0.05
3: C1-C2-N4-C5 8°; C2-N4-C5-N6 97° | 0.48
4: C1-C2-N4-C5 -1°; C2-N4-C5-N6 0° | 0.69